Enthalpies of homolysis of O=CN1CCC(C(F)(F)F)C1, computed (gas phase, 298.15 K, machine-learned potential, ±2 kJ/mol):

bond: radicals formed, enthalpy of homolysis (kJ/mol)
C-N: [CH]=O + FC(F)(F)C1CC[N]C1, 381
C-C: O=CN1C[CH]CC1 + F[C](F)F, 411
C-F: O=CN1CCC([C](F)F)C1 + [F], 533
C-H: O=[C]N1CCC(C(F)(F)F)C1 + [H], 394
C-H: O=CN1[CH]CC(C(F)(F)F)C1 + [H], 383
C-H: O=CN1C[CH]C(C(F)(F)F)C1 + [H], 417
C-H: O=CN1CC[C](C(F)(F)F)C1 + [H], 417
C-H: O=CN1[CH]C(C(F)(F)F)CC1 + [H], 381